**Reaction thermochemistry (computed, isolated molecules, 298.15 K, ±0.6 to 1.2 kcal/mol)**

reaction: type, ΔH (kcal/mol), Gibbs energy of reaction (kcal/mol)
NC(=O)CC=CC(=O)CBr + hydroxylamine (NO) = NC(=O)CC=CC(CBr)=NO + water (O): oxime formation, -11.2, -10.5
CN(C)C(CC(OC(F)(F)F)c1ccnnc1)c1ccccc1 + chlorine (ClCl) = CN(C)C(CC(Cl)(OC(F)(F)F)c1ccnnc1)c1ccccc1 + hydrogen chloride (Cl): chlorination of a saturated carbon, -22.1, -20.6
CCC(C)(C)B(O)O + methane (C) = ethane (CC) + CCC(C)B(O)O: exchange of groups with methane, 3.8, 2.4
CC(=O)N(C)CCC#N + water (O) = CC(=O)N(C)CCC(N)=O: addition of water to the C≡N bond, -18.6, -6.5
CS(=O)(=O)c1cccc(C(=O)CCl)c1 + nitric acid (O[N+](=O)[O-]) = CS(=O)(=O)c1ccc([N+](=O)[O-])c(C(=O)CCl)c1 + water (O): nitration of the aromatic ring with nitric acid, -23.4, -21.7
C[Si](C)(C)NC(=O)NN + water (O) = C[Si](C)(C)NC(=O)O + hydrazine (NN): hydrolysis of the C(=O)-N bond, 5.6, 4.6